Tautomeric equilibria, calculated (isolated molecules, 298.15 K, ±0.7 kcal/mol):

tautomer A: tautomer B | ΔH (A to B) (kcal/mol) | ΔG (A to B) (kcal/mol)
C#CCCC(=O)Cc1ccc(OC)cc1: C#CCCC(O)=Cc1ccc(OC)cc1 | 7.8 | 8.4
C#CCCC(=O)Cc1ccc(OC)cc1: C#CCC=C(O)Cc1ccc(OC)cc1 | 11.0 | 11.3